# Computed isomers (gas phase, 298.15 K, machine-learned potential, ±4 kJ/mol)

## C9H15N5O5S2

isomer: relative enthalpy (kJ/mol)
NS(=O)(=O)[C@@]12CCC[C@]1(NS(=O)(=O)c1ncc[nH]1)OCN2: 0.0
NNCO[C@@H]1NCO[C@H]2SCO[C@@]12S(=O)(=O)c1ncc[nH]1: 211.3

## C12H19ClN4O2S

CN(C)[C@@H](Cl)OC(=O)[C@]1(NN)CCCCc2scnc21: 0.0
CS(=O)(=O)c1nnc(Cl)n1CC[C@@]12C[C@@H]1CCCCN2: 110.2